Distorted molecules: computed positions (Å) and forces (kJ/mol/Å, ±0.9); atoms in the order of the SMILES, hydrogens last

Cc1ccc(C=C=CCCN)cc1

Energy above the relaxed shape: 50.3 kJ/mol

28
positions, forces
C 4.168 1.004 -1.534 60.2 56.2 84.9
C 2.876 0.352 -1.220 -50.8 -59.2 16.5
C 2.308 0.463 0.044 166.6 175.2 75.0
C 1.157 -0.154 0.384 -281.8 -133.0 90.8
C 0.441 -0.984 -0.533 248.1 59.3 -43.0
C -0.782 -1.687 -0.216 3.9 -50.9 -143.5
C -1.454 -1.502 0.871 -171.7 28.3 233.3
C -2.177 -1.255 1.965 40.6 126.4 -220.8
C -3.201 -0.100 2.043 -91.4 -247.6 148.7
C -3.267 0.801 0.879 9.0 54.4 -121.3
N -2.025 1.635 0.797 -134.5 -123.0 108.7
C 1.086 -1.156 -1.788 -257.3 -104.8 6.7
C 2.203 -0.463 -2.133 162.7 49.6 -55.2
H 4.266 1.963 -0.986 -3.8 -49.5 -27.5
H 5.048 0.390 -1.258 -49.6 16.6 -15.2
H 4.210 1.219 -2.575 25.8 17.2 -85.0
H 2.807 1.144 0.784 -48.3 -81.3 -66.5
H 0.705 -0.050 1.401 55.6 7.8 -84.5
H -1.171 -2.363 -0.998 18.3 29.3 44.7
H -1.986 -1.816 2.834 7.5 -61.2 94.7
H -4.208 -0.610 2.248 104.7 64.3 -54.1
H -3.032 0.436 2.976 28.0 25.8 -10.6
H -3.505 0.216 -0.058 45.1 42.6 72.4
H -4.131 1.459 1.018 27.1 13.2 -0.8
H -2.194 2.325 0.123 -2.9 115.5 -106.4
H -1.280 1.063 0.462 53.5 -31.0 -24.5
H 0.586 -1.831 -2.529 54.9 66.6 63.2
H 2.640 -0.574 -3.127 -19.4 -7.5 19.5

Bond to hydrogen, length, relaxed length, force on H away from its neighbour:
C1–H14 1.109 1.089 -56.7
C1–H15 1.108 1.090 -52.4
C1–H16 1.064 1.088 87.7
C3–H17 1.123 1.083 -114.6
C4–H18 1.118 1.083 -98.6
C6–H19 1.104 1.085 -56.0
C8–H20 1.052 1.086 112.2
C9–H21 1.147 1.094 -130.2
C9–H22 1.089 1.091 8.0
C10–H23 1.130 1.095 -91.6
C10–H24 1.095 1.090 -13.6
N11–H25 0.979 1.011 155.1
N11–H26 0.997 1.012 66.0
C12–H27 1.120 1.082 -106.4
C13–H28 1.091 1.082 -24.8

COC[C@H]1C(=O)N[C@H]1[S@@](C)=O

Energy above the relaxed shape: 303.7 kJ/mol

22
positions, forces
C 1.804 1.608 -1.690 27.5 -444.3 292.1
O 0.624 1.104 -1.076 -23.5 374.6 146.1
C 0.232 -0.092 -1.548 -403.3 77.3 425.0
C -1.214 -0.462 -0.601 204.2 427.1 -644.8
C -1.462 -1.932 -0.898 -237.8 -21.2 63.4
O -1.774 -2.686 -1.801 94.3 99.5 76.6
N -1.497 -2.078 0.472 101.9 51.5 201.3
C -1.075 -0.706 0.865 62.8 -142.2 -216.2
S 0.630 -0.625 1.674 -129.1 98.4 -175.3
C 0.478 1.075 2.309 -243.3 -98.1 -88.2
O 0.422 -1.512 2.796 16.4 -129.3 175.1
H 1.571 1.623 -2.670 24.2 33.4 -339.3
H 1.998 2.505 -1.259 57.6 263.9 92.8
H 2.615 0.853 -1.372 -58.5 116.5 -104.8
H 0.997 -0.651 -1.218 224.3 -359.7 -1.7
H -0.084 -0.018 -2.509 -60.2 -62.5 -300.4
H -1.982 0.451 -1.063 186.3 -282.1 154.4
H -1.592 -2.765 1.173 -6.9 -148.7 19.2
H -1.815 -0.175 1.376 -81.2 66.4 147.0
H 1.430 1.246 2.730 53.6 40.7 125.7
H 0.362 1.725 1.453 -2.0 16.3 -32.3
H -0.513 1.073 2.890 192.5 22.7 -15.7

Bond to hydrogen, length, relaxed length, force on H away from its neighbour:
C1–H12 1.007 1.093 325.0
C1–H13 1.014 1.085 283.9
C1–H14 1.153 1.093 -146.4
C3–H15 1.003 1.097 370.9
C3–H16 1.014 1.096 298.8
C4–H17 1.279 1.088 -368.9
N7–H18 0.986 1.008 117.9
C8–H19 1.044 1.092 163.2
C10–H20 1.055 1.087 105.1
C10–H21 1.081 1.087 35.6
C10–H22 1.149 1.088 -174.0

CO/C=C\C=N

Energy above the relaxed shape: 644.1 kJ/mol

13
positions, forces
C 2.161 -0.494 -0.593 71.1 -630.2 292.9
O 0.848 -0.283 0.139 1468.8 -961.6 1158.8
C 0.236 0.261 -0.580 -1777.9 1088.3 -1743.2
C -1.264 0.505 -0.455 638.1 -82.6 -46.8
C -1.804 0.347 0.785 591.1 -346.3 536.2
N -2.940 0.367 1.162 -796.6 149.2 267.1
H 2.842 -0.789 0.229 -42.6 -72.8 -7.8
H 2.019 -1.641 -1.275 40.4 422.2 150.8
H 2.717 0.370 -0.807 -59.5 155.2 -174.3
H 0.678 0.337 -1.783 -161.6 47.0 293.1
H -1.873 1.000 -1.117 -59.9 96.9 -200.0
H -1.116 -0.179 1.779 -18.5 158.2 -281.8
H -3.187 0.296 2.212 106.9 -23.7 -244.9

Bond to hydrogen, length, relaxed length, force on H away from its neighbour:
C1–H7 1.107 1.084 -12.6
C1–H8 1.342 1.090 -441.8
C1–H9 1.049 1.090 131.8
C3–H10 1.284 1.084 -327.5
C4–H11 1.027 1.080 211.2
C5–H12 1.318 1.090 -285.2
N6–H13 1.081 1.018 -260.7